# Interaction energies, calculated (isolated molecules, molecules kept rigid in the shapes that they have in contact, zero with the same shapes far apart, ±0.4 kJ/mol)

## C=C/C=N/N and hydrogen fluoride, F, N···H

| distance (Å) | interaction energy (kJ/mol) |
| --- | --- |
| 1.29 | -10.2 |
| 1.49 | -44.3 |
| 1.69 | -51.3 |
| 1.89 | -47.7 |
| 2.09 | -40.7 |
| 2.39 | -29.9 |
| 2.69 | -21.3 |
| 3.19 | -12.1 |
| 3.69 | -7.2 |
| 4.69 | -3.0 |
| 5.69 | -1.5 |
| 7.69 | -0.6 |

## O=C(CO)CS and methylamine, CN, H···N

| distance (Å) | interaction energy (kJ/mol) |
| --- | --- |
| 1.41 | -14.8 |
| 1.61 | -40.3 |
| 1.81 | -45.8 |
| 2.01 | -42.9 |
| 2.21 | -37.0 |
| 2.51 | -27.5 |
| 2.81 | -19.7 |
| 3.31 | -11.1 |
| 3.81 | -6.3 |
| 4.81 | -2.3 |
| 5.81 | -0.9 |
| 7.81 | -0.2 |

## C[C@@H](O)P(C)C and acetonitrile, CC#N, P···C

| distance (Å) | interaction energy (kJ/mol) |
| --- | --- |
| 3.25 | -18.0 |
| 3.45 | -28.0 |
| 3.65 | -30.4 |
| 3.85 | -29.0 |
| 4.05 | -25.9 |
| 4.35 | -20.5 |
| 4.65 | -15.7 |
| 5.15 | -9.9 |
| 5.65 | -6.3 |
| 6.65 | -2.6 |
| 7.65 | -1.1 |
| 9.65 | -0.3 |

## guanidinium, NC(N)=[NH2+] and 2-hydroxypyridine, Oc1ccccn1, H···N

| distance (Å) | interaction energy (kJ/mol) |
| --- | --- |
| 1.58 | -57.4 |
| 1.78 | -76.4 |
| 1.98 | -80.9 |
| 2.18 | -78.1 |
| 2.38 | -71.9 |
| 2.68 | -60.4 |
| 2.98 | -49.0 |
| 3.48 | -33.6 |
| 3.98 | -23.2 |
| 4.98 | -11.9 |
| 5.98 | -6.8 |
| 7.98 | -3.1 |